Calculated positions (pm), relaxed molecules. Atoms in the order of the SMILES, hydrogens last

24
C7H12O4S
C 114.5 80.4 -304.0
C 24.7 -43.1 -295.0
C -108.9 -7.5 -238.1
C -148.7 -15.3 -110.3
C -63.9 -63.2 -0.3
O 54.1 -88.1 -3.3
O -138.6 -74.5 113.1
C -70.5 -120.7 227.7
S -16.6 12.9 334.9
C 106.2 99.1 242.2
O -127.0 101.3 356.0
O 46.9 -52.7 445.3
H 209.1 55.4 -351.5
H 67.1 159.5 -362.2
H 135.2 119.0 -204.4
H 73.2 -118.6 -233.9
H 9.5 -84.3 -394.9
H -181.4 32.2 -308.3
H -248.6 14.6 -82.2
H -141.3 -176.3 288.8
H 16.3 -181.0 202.2
H 59.9 145.6 155.6
H 184.5 30.0 212.6
H 144.3 174.9 310.1

Bonds of each atom but hydrogen, with their lengths:
C1: C2 153.0, H13 108.8, H14 109.0, H15 108.8
C2: C1 153.0, C3 149.5, H16 108.6, H17 109.1
C3: C2 149.5, C4 134.1, H18 108.4
C4: C3 134.1, C5 146.9, H19 108.0
C5: C4 146.9, O6 120.6, O7 136.3
O6: C5 120.6
O7: C5 136.3, C8 141.1
C8: O7 141.1, S9 179.6, H20 108.8, H21 108.7
S9: C8 179.6, C10 176.4, O11 143.0, O12 143.3
C10: S9 176.4, H22 108.7, H23 108.5, H24 108.7
O11: S9 143.0
O12: S9 143.3

Double bonds: C3=C4, C5=O6, S9=O11, S9=O12

SMILES: CC/C=C\C(=O)OCS(C)(=O)=O

---

13
C3H4F4O2
F 78.7 -70.2 -266.4
C 101.0 23.6 -168.0
O -18.9 60.1 -109.3
C -75.8 -39.8 -30.9
O -0.2 -64.2 87.8
C -28.5 14.9 192.9
F -154.6 -0.4 234.4
F -12.1 144.4 166.3
F 52.2 -18.3 291.8
H 141.9 112.8 -214.2
H 169.4 -21.1 -96.0
H -176.1 -6.8 -5.8
H -77.1 -135.3 -82.5

Bonds of each atom but hydrogen, with their lengths:
F1: C2 137.8
C2: F1 137.8, O3 138.4, H10 108.5, H11 108.9
O3: C2 138.4, C4 139.2
C4: O3 139.2, O5 142.8, H12 108.5, H13 108.6
O5: C4 142.8, C6 134.6
C6: O5 134.6, F7 133.6, F8 133.2, F9 131.9
F7: C6 133.6
F8: C6 133.2
F9: C6 131.9

SMILES: FCOCOC(F)(F)F

---

18
C5H8O4S
C -270.2 -66.5 22.8
O -234.5 -13.2 -103.9
C -162.6 106.1 -92.3
C -14.7 83.8 -65.1
O 58.4 170.6 -24.8
S 40.1 -80.7 -103.5
C 209.6 -57.0 -50.9
C 224.0 -43.2 99.0
O 138.6 -60.9 181.3
O 350.8 -9.7 129.8
H -319.9 -161.1 4.1
H -182.1 -83.7 85.1
H -338.6 1.3 74.5
H -201.4 170.9 -13.3
H -170.1 159.0 -187.4
H 252.1 31.3 -98.0
H 266.2 -144.0 -83.6
H 354.4 -2.8 226.1

Bonds of each atom but hydrogen, with their lengths:
C1: O2 142.0, H11 108.5, H12 109.3, H13 109.3
O2: C1 142.0, C3 139.8
C3: O2 139.8, C4 152.0, H14 109.3, H15 109.1
C4: C3 152.0, O5 120.4, S6 177.6
O5: C4 120.4
S6: C4 177.6, C7 179.0
C7: S6 179.0, C8 151.2, H16 108.7, H17 108.8
C8: C7 151.2, O9 119.9, O10 134.7
O9: C8 119.9
O10: C8 134.7, H18 96.6

Double bonds: C4=O5, C8=O9

SMILES: COCC(=O)SCC(=O)O

---

20
C6H10O4
C 216.0 123.9 -170.3
C 142.8 125.0 -37.6
C 64.7 -0.4 -10.5
O 52.1 -88.4 -93.9
C 1.2 -14.5 126.0
C -127.2 -95.7 120.2
O -107.7 -229.2 77.2
C -230.5 -24.4 32.4
O -239.9 95.1 26.3
O -311.4 -106.8 -34.5
H 146.1 111.7 -252.6
H 286.9 41.5 -175.0
H 270.2 217.1 -184.5
H 210.8 140.4 46.7
H 70.6 207.1 -31.9
H -19.1 83.7 168.1
H 72.8 -65.2 191.2
H -170.8 -101.5 220.1
H -48.6 -222.5 0.6
H -278.7 -196.7 -17.9

Bonds of each atom but hydrogen, with their lengths:
C1: C2 151.6, H11 108.7, H12 108.8, H13 108.7
C2: C1 151.6, C3 150.2, H14 109.4, H15 109.5
C3: C2 150.2, O4 121.9, C5 151.2
O4: C3 121.9
C5: C3 151.2, C6 152.0, H16 108.8, H17 109.3
C6: C5 152.0, O7 141.6, C8 153.2, H18 109.2
O7: C6 141.6, H19 97.0
C8: C6 153.2, O9 120.0, O10 133.5
O9: C8 120.0
O10: C8 133.5, H20 97.1

Double bonds: C3=O4, C8=O9

SMILES: CCC(=O)C[C@H](O)C(=O)O

---

16
C6H7ClN2
C -191.7 17.4 183.2
C -86.4 5.6 126.3
C 41.6 -9.1 55.6
N 122.4 -109.6 124.0
C 109.1 123.6 51.9
N 166.3 223.9 46.7
C 18.8 -57.1 -89.0
C -64.5 39.0 -171.2
Cl -86.3 -26.0 -335.7
H -284.4 27.5 234.0
H 214.1 -114.5 81.4
H 134.9 -84.0 221.1
H -30.1 -154.1 -82.5
H 116.2 -70.8 -135.9
H -163.5 52.2 -128.6
H -16.4 135.8 -181.4

Bonds of each atom but hydrogen, with their lengths:
C1: C2 120.3, H10 106.2
C2: C1 120.3, C3 147.0
C3: C2 147.0, N4 146.0, C5 148.9, C7 154.1
N4: C3 146.0, H11 101.2, H12 101.2
C5: C3 148.9, N6 115.6
N6: C5 115.6
C7: C3 154.1, C8 151.4, H13 108.8, H14 109.0
C8: C7 151.4, Cl9 178.2, H15 108.6, H16 108.6
Cl9: C8 178.2

Triple bonds: C1#C2, C5#N6

SMILES: C#C[C@](N)(C#N)CCCl

---

22
C9H10O3
O 98.9 19.1 -282.0
C -13.4 33.0 -240.8
O -107.5 101.5 -309.0
C -66.6 -25.4 -113.9
C -104.5 -176.1 -118.4
C -43.0 -190.4 22.3
C 36.6 -60.1 -4.1
C 57.7 36.1 105.7
C 166.6 102.7 152.1
C 121.4 183.9 261.1
C -11.4 160.6 272.4
O -52.5 70.8 178.6
H -65.4 131.5 -390.6
H -148.6 34.4 -75.2
H -45.2 -228.1 -193.3
H -209.7 -200.0 -131.5
H 14.2 -280.0 44.3
H -117.6 -174.5 100.0
H 132.1 -81.8 -51.5
H 266.4 94.8 112.8
H 179.7 250.2 322.3
H -87.7 197.5 338.6

Bonds of each atom but hydrogen, with their lengths:
O1: C2 120.4
C2: O1 120.4, O3 134.9, C4 149.5
O3: C2 134.9, H13 96.6
C4: C2 149.5, C5 155.5, C7 154.6, H14 108.6
C5: C4 155.5, C6 154.2, H15 108.8, H16 108.7
C6: C5 154.2, C7 155.0, H17 108.6, H18 108.9
C7: C4 154.6, C6 155.0, C8 147.5, H19 108.8
C8: C7 147.5, C9 135.8, O12 136.6
C9: C8 135.8, C10 143.2, H20 107.5
C10: C9 143.2, C11 135.3, H21 107.4
C11: C10 135.3, O12 136.2, H22 107.5
O12: C8 136.6, C11 136.2

Double bond: O1=C2
Aromatic bonds: C8:C9, C8:O12, C9:C10, C10:C11, C11:O12

SMILES: O=C(O)[C@H]1CC[C@@H]1c1ccco1

---

27
C11H13NO2
C 395.4 151.5 -87.6
N 311.6 101.8 21.0
C 195.4 150.0 42.1
C 131.9 258.5 -40.3
O 30.8 315.0 -5.6
C 110.2 93.6 152.6
C 6.5 -0.7 96.4
C 43.3 -130.0 57.4
C -49.3 -217.2 3.4
C -181.9 -176.7 -13.6
O -265.5 -269.5 -67.6
C -399.9 -230.3 -87.3
C -220.2 -48.6 24.1
C -125.5 38.3 78.7
H 498.3 125.4 -65.0
H 368.2 101.4 -180.6
H 390.1 259.3 -102.6
H 180.5 284.5 -135.4
H 176.4 40.9 221.2
H 61.0 174.9 205.7
H 146.0 -161.8 69.8
H -21.6 -317.3 -26.4
H -406.7 -144.5 -154.3
H -448.3 -206.0 7.5
H -449.5 -315.5 -132.5
H -322.0 -14.8 12.1
H -155.5 138.3 106.8

Bonds of each atom but hydrogen, with their lengths:
C1: N2 145.9, H15 108.5, H16 109.1, H17 109.0
N2: C1 145.9, C3 127.6
C3: N2 127.6, C4 150.3, C6 150.5
C4: C3 150.3, O5 120.9, H18 109.9
O5: C4 120.9
C6: C3 150.5, C7 151.0, H19 108.9, H20 108.9
C7: C6 151.0, C8 140.0, C14 138.8
C8: C7 140.0, C9 138.2, H21 108.2
C9: C8 138.2, C10 139.7, H22 108.1
C10: C9 139.7, O11 136.1, C13 138.9
O11: C10 136.1, C12 141.4
C12: O11 141.4, H23 109.1, H24 109.2, H25 108.5
C13: C10 138.9, C14 139.6, H26 107.9
C14: C7 138.8, C13 139.6, H27 108.1

Double bonds: N2=C3, C4=O5
Aromatic bonds: C7:C8, C7:C14, C8:C9, C9:C10, C10:C13, C13:C14

SMILES: C/N=C(\C=O)Cc1ccc(OC)cc1

---

17
C7H8O2
C -16.4 -175.5 -198.1
C -23.6 -71.4 -90.0
C -135.8 11.3 -78.7
C -143.0 105.8 22.3
C -39.5 121.2 114.4
C 71.2 39.2 101.9
O 181.2 42.5 184.7
O 163.5 141.5 287.9
C 80.0 -56.7 1.1
H -88.1 -255.5 -179.4
H 82.8 -220.0 -203.5
H -39.8 -132.5 -295.3
H -217.2 0.9 -149.2
H -230.2 169.2 30.5
H -45.2 194.1 193.5
H 232.1 204.3 262.3
H 168.3 -118.7 -4.8

Bonds of each atom but hydrogen, with their lengths:
C1: C2 150.2, H10 109.0, H11 108.9, H12 108.8
C2: C1 150.2, C3 139.8, C9 138.7
C3: C2 139.8, C4 138.5, H13 108.2
C4: C3 138.5, C5 139.4, H14 108.1
C5: C4 139.4, C6 138.3, H15 107.7
C6: C5 138.3, O7 137.7, C9 139.4
O7: C6 137.7, O8 144.1
O8: O7 144.1, H16 96.5
C9: C2 138.7, C6 139.4, H17 108.1

Aromatic bonds: C2:C3, C2:C9, C3:C4, C4:C5, C5:C6, C6:C9

SMILES: Cc1cccc(OO)c1